**Enthalpies of isomers (calculated, gas phase, 298.15 K)**

C13H15FS (±0.2 kcal/mol):

isomer: relative enthalpy (kcal/mol)
C=C[C@@H](S/C=C\CC)c1ccc(F)cc1: 0.0
C=C[C@@H](S/C=C/CC)c1ccc(F)cc1: 0.4

C10H18O2 (±0.5 kcal/mol):

CC(C)(C)[C@@H]1CCC[C@H]1C(=O)O: 0.0
CC[C@@H]1CCC[C@H](OC(C)=O)C1: 2.3
CCCC(=O)/C=C(\O)C(C)(C)C: 14.1
CC(C)[C@@H]1C[C@H](CO)CCC1=O: 18.3
COC/C=C/C(=O)CC(C)(C)C: 43.9
CO[C@@H]1C[C@H](C2CC2)CC[C@H]1O: 45.6
C=C[C@@H](CO)C[C@@H](C=C)CCO: 57.7
C=C[C@@H](OC)O/C=C/C(C)(C)C: 61.8

C11H21NO2 (±0.6 kcal/mol):

C[C@@H](O)[C@H]1CCC[C@@H](C(N)=O)CCC1: 0.0
N[C@@H]1CCC[C@@H]2C[C@H](CCO)OC[C@H]21: 8.6
CO[C@@H]1NCC[C@H]2CCC[C@@H](CO)[C@@H]21: 16.0
C[C@@H]1CC[C@@H](NCCO)[C@@H]2CCO[C@@H]21: 19.6
CCO[C@@]12CCC[C@H](OC)[C@@H]1NCC2: 30.5

C8H8O (±0.4 kcal/mol):

C#CC(=O)/C(C)=C/C=C: 0.0
C#CCC(=O)/C=C/C=C: 0.9
C#CCCC#CC(C)=O: 15.8